**Calculated bond lengths and angles (isolated molecules, atoms numbered as in the SMILES, hydrogens last)**

**CC(=O)[C@@H]1S[C@@H]2CC[C@@H]([C@@H](O)S(N)(=O)=O)NC[C@@H]21**

bond: length (Å)
C1-C2: 1.509
C2=O3: 1.208
C2-C4: 1.510
C4-S5: 1.823
S5-C6: 1.846
C6-C7: 1.519
C7-C8: 1.526
C8-C9: 1.529
C9-C10: 1.542
C10-O11: 1.395
C10-S12: 1.811
S12-N13: 1.630
S12=O14: 1.427
S12=O15: 1.432
C9-N16: 1.464
N16-C17: 1.460
C17-C18: 1.523
C18-C4: 1.553
C18-C6: 1.543

angle: value (degrees)
C1-C2-O3: 122.3
C1-C2-C4: 115.1
O3-C2-C4: 122.6
C2-C4-S5: 117.5
C2-C4-C18: 117.6
S5-C4-C18: 91.4
C4-S5-C6: 75.8
S5-C6-C7: 116.8
S5-C6-C18: 90.8
C7-C6-C18: 122.7
C6-C7-C8: 115.6
C7-C8-C9: 115.4
C8-C9-C10: 111.7
C8-C9-N16: 112.2

**CC(=O)[C@@H]1S[C@@H]2CC[C@@H]([C@@H](O)S(N)(=O)=O)NC[C@H]21**

bond: length (Å)
C1-C2: 1.503
C2=O3: 1.211
C2-C4: 1.510
C4-S5: 1.853
S5-C6: 1.842
C6-C7: 1.503
C7-C8: 1.534
C8-C9: 1.536
C9-C10: 1.543
C10-O11: 1.391
C10-S12: 1.812
S12-N13: 1.631
S12=O14: 1.428
S12=O15: 1.431
C9-N16: 1.472
N16-C17: 1.470
C17-C18: 1.514
C18-C4: 1.528
C18-C6: 1.527

angle: value (degrees)
C1-C2-O3: 123.0
C1-C2-C4: 116.7
O3-C2-C4: 120.3
C2-C4-S5: 115.7
C2-C4-C18: 116.9
S5-C4-C18: 90.5
C4-S5-C6: 74.7
S5-C6-C7: 122.5
S5-C6-C18: 90.9
C7-C6-C18: 116.1
C6-C7-C8: 109.1
C7-C8-C9: 114.6
C8-C9-C10: 109.1
C8-C9-N16: 114.9